Conformers, computed (gas phase, atoms numbered as in the SMILES, hydrogens last, machine-learned potential, ±0.1 kcal/mol):

**C=Cc1cnsc1C#CN1CC[C@@H]2C[C@@H](N(C)C)[C@H]2C1**

conformer  shape                                   relative energy (kcal/mol)
1          C1-C2-C3-C4 1°; C14-C15-N16-C17 171°    0.00
2          C1-C2-C3-C4 179°; C14-C15-N16-C17 171°  0.04
3          C1-C2-C3-C4 -6°; C14-C15-N16-C17 -68°   0.22
4          C1-C2-C3-C4 8°; C14-C15-N16-C17 171°    0.26
5          C1-C2-C3-C4 -4°; C14-C15-N16-C17 172°   0.53

**C=Cc1cnsc1C#CN1CC[C@@H]2C[C@H](N(C)C)[C@H]2C1**

conformer  shape                                   relative energy (kcal/mol)
1          C1-C2-C3-C4 2°; C14-C15-N16-C17 68°     0.00
2          C1-C2-C3-C4 -4°; C14-C15-N16-C17 67°    0.10
3          C1-C2-C3-C4 -6°; C14-C15-N16-C17 67°    0.22
4          C1-C2-C3-C4 1°; C14-C15-N16-C17 -170°   0.41
5          C1-C2-C3-C4 -1°; C14-C15-N16-C17 -169°  0.45

**N#CCC(=O)C(=O)c1ccco1**

conformer  shape                                                 relative energy (kcal/mol)
1          C2-C3-C4-O5 1°; C3-C4-C6-O7 3°; C4-C6-C8-C9 1°        0.00
2          C2-C3-C4-O5 116°; C3-C4-C6-O7 -19°; C4-C6-C8-C9 -3°   0.77
3          C2-C3-C4-O5 124°; C3-C4-C6-O7 -39°; C4-C6-C8-C9 173°  2.20